## Proton affinities (computed, gas phase, 298.15 K, ±0.5 kcal/mol)

### COC(=O)COc1ccccc1

ion formed	atom	proton affinity (kcal/mol)
COC(=[OH+])COc1ccccc1	O	202.1
COC(=O)C[OH+]c1ccccc1	O	196.9
C[OH+]C(=O)COc1ccccc1	O	183.2

### COC(=O)CS

ion formed	atom	proton affinity (kcal/mol)
COC(=[OH+])CS	O	199.5
C[OH+]C(=O)CS	O	179.9

### COC(=O)C[Si](C)(C)C

ion formed	atom	proton affinity (kcal/mol)
COC(=[OH+])C[Si](C)(C)C	O	206.7

### COC(=O)Cc1ccc(C)cc1

ion formed	atom	proton affinity (kcal/mol)
COC(=[OH+])Cc1ccc(C)cc1	O	206.7
C[OH+]C(=O)Cc1ccc(C)cc1	O	187.4

### COC(=O)Cc1ccc(N)cc1

ion formed	atom	proton affinity (kcal/mol)
COC(=O)Cc1ccc([NH3+])cc1	N	212.5
COC(=[OH+])Cc1ccc(N)cc1	O	209.7
C[OH+]C(=O)Cc1ccc(N)cc1	O	190.5

### COCC(=O)OCC#N

ion formed	atom	proton affinity (kcal/mol)
COCC(=[OH+])OCC#N	O	193.1
C[OH+]CC(=O)OCC#N	O	190.2
COCC(=O)OCC#[NH+]	N	186.1
COCC(=O)[OH+]CC#N	O	174.2